Enthalpies of isomers, calculated (isolated molecules, 298.15 K)

C14H16O3 (±3 kJ/mol):

| isomer | relative enthalpy (kJ/mol) |
| --- | --- |
| CC(=O)OC/C=C/C(=O)CCc1ccccc1 | 0 |
| C=CO[C@H](/C=C/C(=O)OC)Cc1ccccc1 | 103 |
| C=CCC(=O)/C=C/[C@H](O)c1ccc(OC)cc1 | 154 |
| C#CCCC(=O)C[C@H](O)c1ccc(OC)cc1 | 193 |

C19H27ClFNS2 (±1.4 kJ/mol):

| isomer | relative enthalpy (kJ/mol) |
| --- | --- |
| CC[C@]1(F)SCC[C@H](Cl)[C@@H]1NC[C@@H]1c2ccccc2CC[C@H]1SC | 0 |
| CC[C@]1(F)SCC[C@H](Cl)[C@H]1NC[C@@H]1c2ccccc2CC[C@H]1SC | 14 |
| CC[C@]1(F)SCC[C@H](Cl)[C@H]1NC[C@H]1c2ccccc2CC[C@H]1SC | 19 |
| CC[C@]1(F)SCC[C@H](Cl)[C@H]1NC[C@H]1c2ccccc2CC[C@@H]1SC | 20 |

C11H13N3O4 (±3 kJ/mol):

| isomer | relative enthalpy (kJ/mol) |
| --- | --- |
| NC(=O)c1c(N)cccc1OC(=O)N1CCOC1 | 0 |
| CN(CC(N)=O)C(=O)Cc1ccc([N+](=O)[O-])cc1 | 238 |
| CC(=O)NCN(C=O)Cc1ccc([N+](=O)[O-])cc1 | 250 |
| COC(=O)c1cc(O[C@H]2CC[C@@H]2C(C)=O)nnn1 | 318 |
| C#C[C@H]1c2nonc2[C@@](CN)(OC)[C@@H]1C(=O)OC | 528 |

C11H8N2O2 (±3 kJ/mol):

| isomer | relative enthalpy (kJ/mol) |
| --- | --- |
| N#CCC(=O)OCc1ccc(C#N)cc1 | 0 |
| N#Cc1ccc(CC(=O)/N=C/C=O)cc1 | 67 |

C5H12N2O3S (±2 kJ/mol):

| isomer | relative enthalpy (kJ/mol) |
| --- | --- |
| CCS(=O)(=O)NCNC(C)=O | 0 |
| CO[C@H]1C[C@H](S(N)(=O)=O)CN1 | 97 |
| CS(=O)(=O)N1CCN(O)CC1 | 228 |

C5H8F3NO (±1.9 kJ/mol):

| isomer | relative enthalpy (kJ/mol) |
| --- | --- |
| C[C@H](CC(N)=O)C(F)(F)F | 0 |
| CCC/N=C\OC(F)(F)F | 136 |
| N[C@H]1CC[C@@H]1OC(F)(F)F | 156 |
| CO/C(CC(F)F)=N/CF | 187 |